**Vibrations, calculated (gas phase, harmonic)**

CC/C=C/C=C/C=C\c1ccccc1, C14H16

Frequencies (harmonic, cm-1): 30, 31, 66, 72, 104, 132, 171, 214, 222, 260, 277, 303, 396, 411, 422, 468, 497, 544, 550, 626, 696, 713, 745, 783, 787, 825, 837, 862, 894, 919, 938, 957, 987, 992, 1005, 1016, 1026, 1035, 1049, 1093, 1094, 1103, 1136, 1172, 1186, 1200, 1214, 1237, 1263, 1290, 1322, 1324, 1331, 1334, 1357, 1371, 1413, 1447, 1480, 1489, 1506, 1513, 1530, 1616, 1632, 1651, 1673, 1696, 3026, 3038, 3074, 3114, 3121, 3127, 3135, 3142, 3143, 3163, 3170, 3173, 3182, 3191, 3199, 3208
Zero-point energy: 6.989 eV
Entropy at 298.15 K (vibrations below 60 cm^-1 counted as 60): 495.4 J/(mol K)
Rotational constants (GHz): 1.629, 0.213, 0.195

CC(=O)OCC(=O)/C=C/B(O)O, C6H9BO5

Frequencies (harmonic, cm-1): 21, 32, 60, 82, 96, 107, 113, 135, 189, 302, 321, 350, 411, 462, 484, 506, 518, 590, 596, 622, 663, 714, 822, 830, 858, 871, 1008, 1011, 1026, 1036, 1045, 1071, 1121, 1204, 1253, 1282, 1310, 1314, 1378, 1405, 1416, 1445, 1467, 1482, 1488, 1672, 1756, 1814, 3067, 3072, 3132, 3142, 3145, 3157, 3184, 3855, 3892
Zero-point energy: 4.303 eV
Entropy at 298.15 K (vibrations below 60 cm^-1 counted as 60): 486.0 J/(mol K)
Rotational constants (GHz): 2.665, 0.334, 0.319

CC(=O)OCC(=O)/C=C\B(O)O, C6H9BO5

Frequencies (harmonic, cm-1): 25, 50, 60, 71, 89, 118, 175, 238, 259, 278, 312, 351, 419, 474, 482, 561, 598, 604, 647, 683, 718, 782, 796, 852, 863, 928, 1005, 1036, 1042, 1045, 1072, 1084, 1156, 1161, 1228, 1271, 1305, 1346, 1399, 1413, 1458, 1459, 1475, 1481, 1488, 1657, 1754, 1815, 3062, 3068, 3119, 3130, 3145, 3150, 3184, 3582, 3855
Zero-point energy: 4.332 eV
Entropy at 298.15 K (vibrations below 60 cm^-1 counted as 60): 473.7 J/(mol K)
Rotational constants (GHz): 2.316, 0.407, 0.375